# Weakest bonds of unstable molecules, calculated (gas phase, 298.15 K, from a machine-learned potential, ±2 kJ/mol)

molecule	weakest bond	bond dissociation enthalpy (kJ/mol)
COOC(=O)CCC(C)=O	O-O	159